# Calculated bond strengths (gas phase, 298.15 K, some bonds left out, from a machine-learned potential, ±1.8 kJ/mol)

## CCOCO

| bond | radicals formed | bond dissociation enthalpy (kJ/mol) |
| --- | --- | --- |
| C-O | ethyl radical ([CH2]C) + [O]CO | 354.9 |
| C-C | methyl radical ([CH3]) + [CH2]OCO | 368.6 |
| C-O | CC[O] + [CH2]O | 374.0 |
| C-H | C[CH]OCO + hydrogen atom ([H]) | 400.5 |
| C-H | CCO[CH]O + hydrogen atom ([H]) | 402.3 |
| C-O | [CH2]OCC + hydroxyl radical ([OH]) | 408.0 |
| C-H | [CH2]COCO + hydrogen atom ([H]) | 428.7 |
| O-H | CCOC[O] + hydrogen atom ([H]) | 439.4 |

## CSN(C(=O)O)P(C)C

| bond | radicals formed | bond dissociation enthalpy (kJ/mol) |
| --- | --- | --- |
| N-S | C[S] + CP(C)[N]C(=O)O | 225.7 |
| C-S | methyl radical ([CH3]) + CP(C)N([S])C(=O)O | 269.6 |
| N-P | CS[N]C(=O)O + C[P]C | 273.9 |
| C-P | C[P]N(SC)C(=O)O + methyl radical ([CH3]) | 310.5 |
| C-N | CS[N]P(C)C + O=[C]O | 318.7 |
| C-H | [CH2]SN(C(=O)O)P(C)C + hydrogen atom ([H]) | 399.5 |
| C-H | [CH2]P(C)N(SC)C(=O)O + hydrogen atom ([H]) | 416.8 |
| C-O | CSN([C]=O)P(C)C + hydroxyl radical ([OH]) | 438.7 |